Calculated bond strengths (gas phase, 298.15 K, from a machine-learned potential, ±1.9 kJ/mol)

CS(=O)(=O)OC[N+](=O)[O-]:

| bond | radicals formed | bond dissociation enthalpy (kJ/mol) |
| --- | --- | --- |
| C-S | methyl radical, [CH3] + O=[N+]([O-])CO[S](=O)=O | 335.3 |
| O-S | C[S](=O)=O + [O]C[N+](=O)[O-] | 332.7 |
| C-O | CS([O])(=O)=O + [CH2][N+](=O)[O-] | 356.9 |
| C-H | [CH2]S(=O)(=O)OC[N+](=O)[O-] + hydrogen atom, [H] | 439.7 |
| C-H | CS(=O)(=O)O[CH][N+](=O)[O-] + hydrogen atom, [H] | 414.3 |
| C-N | [CH2]OS(C)(=O)=O + O=[N+][O-] | 246.8 |

C=C([SiH3])C=CF:

| bond | radicals formed | bond dissociation enthalpy (kJ/mol) |
| --- | --- | --- |
| C-Si | C=[C]C=CF + [SiH3] | 367.5 |
| C-C | C=[C][SiH3] + [CH]=CF | 462.2 |
| C-F | [CH]=CC(=C)[SiH3] + fluorine atom, [F] | 516.4 |
| C-H | [CH]=C([SiH3])C=CF + hydrogen atom, [H] | 455.8 |
| Si-H | C=C([SiH2])C=CF + hydrogen atom, [H] | 381.7 |
| C-H | C=C([SiH3])[C]=CF + hydrogen atom, [H] | 437.7 |
| C-H | C=C([SiH3])C=[C]F + hydrogen atom, [H] | 471.6 |